Geometry, computed (isolated molecules, Å, at the energy minimum):

55
C18H34N2S
H 0.124 0.962 3.417
C 0.927 -2.708 -1.827
H 2.429 2.760 -3.233
C 1.933 -0.037 -1.251
C 2.767 -1.317 -1.222
H 1.359 0.471 -3.287
H -3.134 -0.228 3.169
H 0.083 2.749 -2.694
H 2.892 2.469 -1.569
H -2.129 1.773 -1.842
C 0.790 2.796 -1.864
H -1.324 -2.235 0.513
H 2.740 -1.732 -0.201
H 2.317 0.587 -0.438
C -0.529 0.785 -0.767
C -0.617 -1.294 3.737
C 2.128 0.736 -2.558
H -0.995 0.948 -2.904
H -1.110 2.984 1.460
N 2.263 -2.267 -2.202
H 3.077 0.440 -3.010
H 0.467 -1.237 3.638
H -0.951 -0.571 4.478
H -1.330 -3.201 1.980
H 0.589 -3.461 -2.539
H -0.644 2.854 -0.331
H -3.357 -1.094 1.648
C 2.131 2.239 -2.321
N -0.827 0.176 1.746
H 3.805 -1.082 -1.459
H -2.077 -0.341 0.184
H 2.884 -3.063 -2.261
H 0.920 3.860 -1.649
C 0.476 -0.400 -0.907
H -0.085 -1.149 -2.867
H 0.160 -2.409 1.457
C -0.606 1.212 2.665
C -1.300 -1.099 2.383
H 0.867 2.150 0.203
C -0.014 -1.513 -1.841
H -3.107 -1.996 3.137
H 0.549 -0.831 0.094
H -2.150 1.348 0.581
H 0.915 -3.164 -0.824
C -0.922 -2.300 1.521
H -0.868 -2.288 4.105
H -1.014 -1.844 -1.553
S -2.017 2.148 3.576
H 0.049 3.286 2.820
H -2.173 0.020 -1.990
C -0.726 2.653 2.408
C -1.456 0.508 0.464
C -2.819 -1.095 2.595
C 0.149 2.163 -0.622
C -1.508 0.881 -1.948
SMILES: CC(C)(C)N(C[C@@]1(C)CCCC[C@@H]2CNCC[C@@H]21)[C@H]1CS1